Calculated conformers (isolated molecules, atoms numbered as in the SMILES, hydrogens last, ±0.1 kcal/mol)

N#Cc1ccc([C@H](O)/C=C/C(=O)[C@H]2CO2)cc1

| conformer | shape | relative energy (kcal/mol) |
| --- | --- | --- |
| 1 | C5-C6-C7-O8 -139°; C6-C7-O8-H21 59°; C6-C7-C9-C10 121°; C9-C10-C11-O12 -2°; C10-C11-C13-C14 -45° | 0.00 |
| 2 | C5-C6-C7-O8 13°; C6-C7-O8-H21 -175°; C6-C7-C9-C10 -119°; C9-C10-C11-O12 -4°; C10-C11-C13-C14 -48° | 0.39 |
| 3 | C5-C6-C7-O8 -137°; C6-C7-O8-H21 59°; C6-C7-C9-C10 122°; C9-C10-C11-O12 -173°; C10-C11-C13-C14 -139° | 2.73 |
| 4 | C5-C6-C7-O8 11°; C6-C7-O8-H21 179°; C6-C7-C9-C10 -117°; C9-C10-C11-O12 -171°; C10-C11-C13-C14 -145° | 3.05 |
| 5 | C5-C6-C7-O8 37°; C6-C7-O8-H21 56°; C6-C7-C9-C10 -108°; C9-C10-C11-O12 -172°; C10-C11-C13-C14 -145° | 3.43 |

C/C=C/[C@H]1CCO[C@]1(SC)N(C)C

| conformer | shape | relative energy (kcal/mol) |
| --- | --- | --- |
| 1 | C2-C3-C4-C5 128°; O7-C8-S9-C10 -59°; O7-C8-N11-C12 -51° | 0.00 |
| 2 | C2-C3-C4-C5 119°; O7-C8-S9-C10 -52°; O7-C8-N11-C12 -50° | 0.00 |
| 3 | C2-C3-C4-C5 123°; O7-C8-S9-C10 -159°; O7-C8-N11-C12 50° | 0.29 |
| 4 | C2-C3-C4-C5 13°; O7-C8-S9-C10 -34°; O7-C8-N11-C12 59° | 0.74 |
| 5 | C2-C3-C4-C5 3°; O7-C8-S9-C10 -166°; O7-C8-N11-C12 -75° | 0.80 |

C/C=C/[C@H]1CCO[C@@]1(SC)N(C)C

| conformer | shape | relative energy (kcal/mol) |
| --- | --- | --- |
| 1 | C2-C3-C4-C5 115°; O7-C8-S9-C10 36°; O7-C8-N11-C12 177° | 0.00 |
| 2 | C2-C3-C4-C5 115°; O7-C8-S9-C10 -148°; O7-C8-N11-C12 -179° | 1.63 |
| 3 | C2-C3-C4-C5 -11°; O7-C8-S9-C10 35°; O7-C8-N11-C12 180° | 2.14 |
| 4 | C2-C3-C4-C5 -88°; O7-C8-S9-C10 22°; O7-C8-N11-C12 175° | 2.53 |
| 5 | C2-C3-C4-C5 16°; O7-C8-S9-C10 -41°; O7-C8-N11-C12 68° | 3.00 |